## Conformers, calculated (gas phase, atoms numbered as in the SMILES, hydrogens last, ±0.4 kJ/mol)

### CC(=O)[C@@]12CCN[C@@H]1[C@@H]1CCC[C@]1(/C=C/[C@H]1C[C@H](N(C)C)NS1)S2

conformer	shape	relative energy (kJ/mol)
1	C1-C2-C4-C5 -168°; C12-C13-C14-C15 -7°; C14-C15-C16-C17 133°; C17-C18-N19-C20 53°	0.00
2	C1-C2-C4-C5 62°; C12-C13-C14-C15 106°; C14-C15-C16-C17 129°; C17-C18-N19-C20 53°	6.01
3	C1-C2-C4-C5 51°; C12-C13-C14-C15 -8°; C14-C15-C16-C17 1°; C17-C18-N19-C20 54°	8.25
4	C1-C2-C4-C5 88°; C12-C13-C14-C15 128°; C14-C15-C16-C17 127°; C17-C18-N19-C20 -66°	9.43
5	C1-C2-C4-C5 -180°; C12-C13-C14-C15 -4°; C14-C15-C16-C17 3°; C17-C18-N19-C20 54°	11.48

### O=C[C@@H]1CC[C@@H]1[N+](=O)[O-]

conformer	shape	relative energy (kJ/mol)
1	O1-C2-C3-C4 16°; C5-C6-N7-O8 43°	0.00
2	O1-C2-C3-C4 163°; C5-C6-N7-O8 -68°	5.01